Electron affinities of radicals, calculated (isolated molecules, 298.15 K, ±0.6 kcal/mol)

| radical | anion | electron affinity (kcal/mol) |
| --- | --- | --- |
| CC(C)(C)CC(C(=O)NC[NH])C1CC1 | CC(C)(C)CC(C(=O)NC[NH-])C1CC1 | 35.1 |
| CC(C)(C)C[C](C(=O)NCN)C1CC1 | CC(C)(C)C[C-](C(=O)NCN)C1CC1 | 38.6 |
| CC(=O)N[C]1CCCC1=O | CC(=O)N[C-]1CCCC1=O | 38.7 |
| CCC(=O)[CH]F | CCC(=O)[CH-]F | 40.0 |
| [CH2]C(=O)NC1CCCC1=O | [CH2-]C(=O)NC1CCCC1=O | 40.3 |
| C[CH]C(=O)CF | C[CH-]C(=O)CF | 43.2 |
| C#Cc1ccc([C](N)C(=O)OC)c(B(O)O)c1 | C#Cc1ccc([C-](N)C(=O)OC)c(B(O)O)c1 | 47.6 |
| CC(=O)NC1CC[CH]C1=O | CC(=O)NC1CC[CH-]C1=O | 50.5 |
| CC(=O)[N]C1CCCC1=O | CC(=O)[N-]C1CCCC1=O | 66.1 |
| [NH]C(=O)C=CC=CCc1ccccc1 | [NH-]C(=O)C=CC=CCc1ccccc1 | 68.9 |
| CC(C)(C)CC(C(=O)[N]CN)C1CC1 | CC(C)(C)CC(C(=O)[N-]CN)C1CC1 | 69.9 |
| O=CC1=Cc2cccc(Cl)c2[N]1 | O=Cc1cc2cccc(Cl)c2[n-]1 | 74.5 |
| [C]#Cc1ccc(C(N)C(=O)OC)c(B(O)O)c1 | [C-]#Cc1ccc(C(N)C(=O)OC)c(B(O)O)c1 | 75.2 |
| C#Cc1ccc(C(N)C(=O)OC)c(B([O])O)c1 | C#Cc1ccc(C(N)C(=O)OC)c(B([O-])O)c1 | 85.4 |